Computed tautomeric equilibria (isolated molecules, 298.15 K, from a machine-learned potential, ±1.9 kJ/mol)

{"tautomer_a": "C#CCC(O)=NCC(=N)O", "tautomer_b": "C#CCC(=O)NCC(N)=O", "delta_h_a_to_b_kj_per_mol": -113, "delta_g_a_to_b_kj_per_mol": -112, "b_at_equilibrium": ">99"}
{"tautomer_a": "C#CCC(O)=NC=C(N)O", "tautomer_b": "C#CCC(=O)NCC(N)=O", "delta_h_a_to_b_kj_per_mol": -135, "delta_g_a_to_b_kj_per_mol": -135, "b_at_equilibrium": ">99"}
{"tautomer_a": "C#CC=C(O)NC=C(N)O", "tautomer_b": "C#CCC(=O)NCC(N)=O", "delta_h_a_to_b_kj_per_mol": -157, "delta_g_a_to_b_kj_per_mol": -157, "b_at_equilibrium": ">99"}
{"tautomer_a": "C#CC=C(O)NCC(=N)O", "tautomer_b": "C#CCC(=O)NCC(N)=O", "delta_h_a_to_b_kj_per_mol": -123, "delta_g_a_to_b_kj_per_mol": -123, "b_at_equilibrium": ">99"}
{"tautomer_a": "CCC(N)=C(O)NC", "tautomer_b": "CCC(N)C(=O)NC", "delta_h_a_to_b_kj_per_mol": -110, "delta_g_a_to_b_kj_per_mol": -110, "b_at_equilibrium": ">99"}
{"tautomer_a": "CCC(N)C(O)=NC", "tautomer_b": "CCC(N)C(=O)NC", "delta_h_a_to_b_kj_per_mol": -55, "delta_g_a_to_b_kj_per_mol": -57, "b_at_equilibrium": ">99"}
{"tautomer_a": "CCC(=N)C(O)NC", "tautomer_b": "CCC(N)C(=O)NC", "delta_h_a_to_b_kj_per_mol": -88, "delta_g_a_to_b_kj_per_mol": -90, "b_at_equilibrium": ">99"}
{"tautomer_a": "CC=C(N)C(O)NC", "tautomer_b": "CCC(N)C(=O)NC", "delta_h_a_to_b_kj_per_mol": -102, "delta_g_a_to_b_kj_per_mol": -103, "b_at_equilibrium": ">99"}
{"tautomer_a": "C=C(O)OC(=C)C=Cc1ccncc1", "tautomer_b": "C=C(C=Cc1ccncc1)OC(C)=O", "delta_h_a_to_b_kj_per_mol": -102, "delta_g_a_to_b_kj_per_mol": -104, "b_at_equilibrium": ">99"}